**Geometry (computed, gas phase, Å, at the energy minimum)**

16
C6H4F5N
F 1.64 -2.36 1.58
H 0.39 1.84 -1.51
C -1.66 1.94 0.32
C 1.09 -0.07 -0.95
F -2.39 2.21 -0.80
N 0.29 1.03 -0.92
C -0.48 -0.33 0.65
C 0.63 -0.94 0.01
H -1.07 -0.74 1.45
H -2.35 1.66 1.11
F 0.30 -3.25 0.16
F -1.06 3.11 0.67
H 1.90 -0.17 -1.65
C 1.20 -2.27 0.31
C -0.66 0.89 0.05
F 2.24 -2.55 -0.49
SMILES: FC(F)c1cc(C(F)(F)F)c[nH]1

23
C9H7F2N5
N 0.28 1.27 -1.81
H 0.78 -1.86 -3.03
H -0.09 1.36 -0.88
H -2.98 -0.98 2.34
C 0.04 -1.81 -1.08
H -0.05 -2.89 -1.09
C 0.49 -1.23 -2.20
H 0.32 1.69 3.65
H -2.31 -2.12 0.24
N 1.01 1.95 -3.67
F 2.02 0.85 2.99
C 0.43 -0.25 0.84
F 0.98 2.44 1.92
C 0.62 0.18 -2.52
C -0.39 -1.14 0.16
H 1.43 -0.02 0.49
C -2.02 -0.78 1.89
N 1.07 0.59 -3.69
N -1.25 0.10 2.53
C -1.64 -1.42 0.72
N 0.53 2.37 -2.55
C -0.05 0.35 2.00
C 0.79 1.36 2.73
SMILES: FC(F)c1cc(/C=C\c2nnn[nH]2)ccn1

26
C12H9F2N3
C 0.74 -4.10 0.92
N 0.31 -0.43 0.43
C 0.43 -2.89 0.30
C 1.19 -4.12 2.23
H -3.20 2.15 -3.04
H 0.11 -2.87 -0.73
F 1.06 4.60 -2.40
C -0.20 2.10 -0.80
C -0.59 3.24 -1.47
H 0.63 -5.02 0.37
F 0.88 4.57 -0.22
C 1.07 -1.71 2.31
H -1.38 -1.13 -0.57
C 0.59 -1.69 1.01
H 1.72 -2.94 3.94
H 0.66 2.07 -0.14
C 0.17 4.53 -1.37
N -2.05 0.98 -1.80
H 1.43 -5.06 2.71
N -1.66 3.28 -2.27
H -0.48 5.39 -1.42
C -2.33 2.14 -2.40
H 1.21 -0.78 2.83
C -0.99 0.96 -1.00
C -0.69 -0.32 -0.35
C 1.36 -2.93 2.93
SMILES: FC(F)c1cc(/C=N/c2ccccc2)ncn1

26
C12H9F2N3
C -0.59 -1.52 -1.19
C -1.25 0.92 3.29
C -1.38 -1.84 0.99
H -2.16 -0.07 -1.32
H 0.78 -0.09 0.31
C 0.67 -0.06 -3.19
H -1.94 -2.45 1.69
N -1.62 -0.20 2.68
H -1.82 1.21 4.16
N -0.23 1.71 2.96
F 2.71 1.48 1.20
F 1.28 2.92 0.39
C -1.20 -0.38 -1.70
H -1.04 1.24 -3.10
H 2.22 -1.54 -3.07
C -0.57 0.35 -2.71
H 1.16 0.52 -3.96
C 1.26 -1.21 -2.69
C 1.62 2.22 1.51
C 0.18 0.19 1.16
C 0.63 -1.95 -1.70
C -0.91 -0.56 1.60
C 0.47 1.33 1.90
N -1.23 -2.29 -0.19
H 1.87 2.92 2.30
H 1.07 -2.86 -1.32
SMILES: FC(F)c1cc(/C=N\c2ccccc2)ncn1

25
C11H9F2NOS
C 1.15 -1.19 0.70
C -3.23 -0.39 -1.05
F 3.80 1.97 1.53
O 0.87 0.18 2.34
H -1.62 2.59 -1.12
H -4.21 -0.81 -0.88
C -3.04 0.99 -0.97
C -0.70 0.69 -1.47
H 2.96 -0.14 -0.14
N 0.36 -0.96 1.72
H 0.01 -2.90 0.18
C 2.18 -0.22 0.60
F 1.85 2.92 1.83
C 0.85 -2.33 -0.21
H 1.71 -2.98 -0.32
H -2.31 -2.30 -1.41
H 2.75 1.83 3.22
H -3.87 1.64 -0.74
S 0.48 -1.75 -1.90
C -0.89 -0.69 -1.55
C -1.77 1.53 -1.18
H 0.29 1.10 -1.63
C -2.16 -1.23 -1.34
C 1.94 0.60 1.65
C 2.60 1.84 2.14
SMILES: FC(F)c1cc(CSc2ccccc2)no1